Distorted molecules: computed positions (Å) and forces (eV/Å, ±0.009); atoms in the order of the SMILES, hydrogens last

**CO[C@@](N)(C#N)Cc1ccc(F)cc1**

Energy above the relaxed shape: 7.526 eV

C1: at (1.485, 0.493, 2.596); force (2.615, 0.335, 0.624)
O2: at (0.660, -0.208, 1.683); force (0.125, 3.211, 3.425)
C3: at (1.387, -0.827, 0.648); force (-6.334, 4.396, -0.865)
N4: at (2.090, -0.038, -0.209); force (-0.337, 5.700, -2.695)
C5: at (2.116, -1.716, 1.243); force (10.609, -13.159, 3.460)
N6: at (2.918, -2.664, 1.408); force (-4.997, 5.868, -0.448)
C7: at (0.080, -1.336, 0.098); force (0.658, -4.584, -8.221)
C8: at (-0.867, -0.353, -0.726); force (3.416, -2.079, 0.886)
C9: at (-0.577, 0.045, -2.083); force (-1.650, -1.987, 2.700)
C10: at (-1.530, 0.717, -2.755); force (-1.745, 2.493, 0.887)
C11: at (-2.540, 1.317, -2.019); force (0.526, -0.225, 4.399)
F12: at (-3.386, 2.187, -2.461); force (-1.164, 1.307, -2.061)
C13: at (-2.602, 1.196, -0.601); force (-3.373, -1.184, 2.469)
C14: at (-1.900, 0.114, 0.013); force (-0.939, 2.990, 1.906)
H15: at (2.348, -0.342, 3.035); force (-2.391, 2.513, -0.728)
H16: at (0.815, 0.957, 3.420); force (1.397, -0.892, -1.440)
H17: at (2.149, 1.356, 2.005); force (-1.819, -1.969, 1.692)
H18: at (1.112, 0.643, -0.594); force (4.388, -1.669, 1.079)
H19: at (2.994, 0.580, 0.172); force (-3.630, -2.190, -0.981)
H20: at (0.571, -2.081, -0.917); force (-1.358, 1.732, 2.458)
H21: at (-0.435, -2.190, 0.589); force (0.387, 1.345, 0.464)
H22: at (0.052, -0.520, -2.669); force (2.130, -0.877, -0.703)
H23: at (-1.451, 1.143, -3.695); force (0.424, -0.108, -2.128)
H24: at (-3.541, 1.690, 0.216); force (2.931, -1.113, -3.278)
H25: at (-1.980, -0.062, 1.185); force (0.129, 0.145, -2.901)

**O=C/C=N/OC(=O)COc1ccccc1**

Energy above the relaxed shape: 0.293 eV

O1: at (4.337, 2.117, 2.316); force (-0.007, -0.006, -0.016)
C2: at (3.878, 2.034, 1.202); force (0.003, 0.003, 0.024)
C3: at (2.944, 0.952, 0.818); force (-0.010, -0.025, -0.006)
N4: at (2.535, 0.981, -0.390); force (0.012, 0.019, -0.007)
O5: at (1.669, -0.095, -0.614); force (-0.006, -0.020, 0.014)
C6: at (1.162, -0.094, -1.885); force (0.028, 0.035, -0.014)
O7: at (1.426, 0.692, -2.740); force (-0.012, -0.017, 0.010)
C8: at (0.237, -1.283, -2.082); force (-0.025, -0.002, -0.037)
O9: at (-0.285, -1.841, -0.908); force (-0.013, 0.022, 0.017)
C10: at (-1.194, -1.092, -0.212); force (0.014, -0.037, 0.011)
C11: at (-1.676, -1.678, 0.958); force (-0.127, 0.298, -0.047)
C12: at (-2.600, -1.001, 1.736); force (-0.967, 1.332, 0.284)
C13: at (-3.110, 0.304, 1.407); force (4.735, -3.412, -4.015)
C14: at (-2.565, 0.837, 0.196); force (-1.036, 0.097, 1.405)
C15: at (-1.634, 0.169, -0.600); force (-0.156, -0.088, 0.281)
H16: at (4.120, 2.748, 0.403); force (0.004, 0.010, -0.002)
H17: at (2.648, 0.199, 1.541); force (0.002, 0.009, 0.000)
H18: at (-0.542, -0.971, -2.780); force (0.015, -0.007, 0.022)
H19: at (0.825, -2.068, -2.556); force (-0.001, -0.003, 0.003)
H20: at (-1.313, -2.658, 1.234); force (-0.032, 0.019, 0.028)
H21: at (-2.970, -1.462, 2.641); force (0.063, -0.151, 0.037)
H22: at (-3.772, 0.788, 1.967); force (-2.540, 1.859, 2.145)
H23: at (-2.904, 1.818, -0.108); force (0.076, 0.031, -0.140)
H24: at (-1.275, 0.645, -1.500); force (-0.021, 0.037, 0.005)

**NC(=O)CC(=O)OC(=O)Cc1ccco1**

Energy above the relaxed shape: 5.287 eV

N1: at (-2.611, 1.094, -1.178); force (-6.744, -8.183, 3.327)
C2: at (-2.637, 0.394, 0.065); force (4.290, 2.456, -3.258)
O3: at (-2.982, -0.739, 0.110); force (-1.544, -1.268, 1.107)
C4: at (-1.662, 1.092, 1.069); force (-2.909, -2.947, 0.412)
C5: at (-0.501, 1.684, 0.519); force (-2.320, -12.217, 18.785)
O6: at (-0.207, 2.134, -0.355); force (5.427, 11.708, -20.404)
O7: at (0.611, 1.234, 1.456); force (-1.778, 0.551, 1.152)
C8: at (1.799, 1.385, 0.965); force (4.048, 0.094, -1.631)
O9: at (2.719, 2.003, 1.509); force (-2.049, -1.271, -0.985)
C10: at (2.140, 0.556, -0.442); force (-1.956, 0.556, 2.503)
C11: at (1.614, -0.811, -0.452); force (-5.516, 6.356, -0.006)
C12: at (2.018, -1.936, -0.101); force (3.996, -5.291, 0.356)
C13: at (0.931, -2.823, -0.163); force (1.922, -6.049, 0.736)
C14: at (-0.204, -2.261, -0.446); force (2.094, 5.133, 0.385)
O15: at (0.158, -0.853, -0.494); force (0.901, -0.486, -1.237)
H16: at (-2.070, 1.783, -1.315); force (4.509, 6.108, -1.728)
H17: at (-3.131, 0.512, -1.841); force (0.801, 1.126, -0.211)
H18: at (-1.535, 0.462, 1.931); force (0.606, -0.286, -0.084)
H19: at (-2.197, 1.868, 1.415); force (-2.212, 3.040, 1.508)
H20: at (1.841, 1.051, -1.314); force (-0.704, 1.146, -0.997)
H21: at (3.156, 0.575, -0.416); force (2.923, -0.227, -0.030)
H22: at (3.084, -2.175, -0.055); force (-0.598, -0.243, 0.344)
H23: at (1.116, -3.925, -0.069); force (-0.515, 1.171, 0.065)
H24: at (-1.211, -2.327, -0.365); force (-2.668, -0.976, -0.107)

**COC(=O)c1cc(-c2ccco2)no1**

Energy above the relaxed shape: 7.582 eV

C1: at (0.637, -0.124, 4.825); force (11.982, 19.470, -4.934)
O2: at (0.373, 0.465, 3.576); force (-0.897, -3.375, -3.459)
C3: at (0.630, -0.536, 2.498); force (-3.516, 9.429, 1.734)
O4: at (1.163, -1.498, 2.689); force (3.384, -7.000, 1.077)
C5: at (0.225, -0.001, 1.212); force (-0.374, -1.370, 1.049)
C6: at (0.186, -0.580, 0.080); force (2.253, -3.822, -7.732)
C7: at (-0.400, 0.498, -0.816); force (2.066, -5.980, -5.717)
C8: at (-0.479, 0.287, -2.323); force (2.475, -3.186, 6.217)
C9: at (-1.009, 1.054, -3.174); force (-1.292, 0.546, -5.575)
C10: at (-0.877, 0.356, -4.449); force (0.149, -0.081, -1.005)
C11: at (-0.257, -0.822, -4.144); force (-1.050, 2.174, -2.342)
O12: at (0.047, -0.949, -2.883); force (-0.629, 1.957, 2.803)
N13: at (-0.757, 1.492, -0.084); force (-2.045, 1.559, -9.687)
O14: at (-0.472, 1.021, 0.950); force (-0.260, 6.082, 19.213)
H15: at (0.404, 0.863, 5.406); force (0.314, -2.284, 0.025)
H16: at (1.888, -0.119, 4.873); force (-3.203, -0.672, 0.310)
H17: at (0.297, -0.809, 5.168); force (-7.941, -15.097, 6.195)
H18: at (0.747, -1.536, -0.198); force (-1.273, 1.590, 0.053)
H19: at (-1.523, 1.934, -3.053); force (-0.773, 1.831, 0.598)
H20: at (-1.078, 0.663, -5.512); force (-0.033, -0.206, 1.593)
H21: at (0.054, -1.474, -4.892); force (0.663, -1.563, -0.413)

**CC(=O)c1ccc(C)s1**

Energy above the relaxed shape: 2.396 eV

C1: at (-1.919, -2.212, -1.205); force (0.722, -0.575, 0.126)
C2: at (-0.517, -2.055, -0.675); force (4.430, -4.461, 0.510)
O3: at (0.490, -3.272, -0.606); force (-5.518, 6.778, -0.348)
C4: at (-0.115, -0.718, -0.217); force (0.507, -1.853, -0.246)
C5: at (-0.835, 0.451, -0.204); force (-0.209, 0.333, 0.001)
C6: at (-0.096, 1.539, 0.321); force (-0.213, -0.091, -0.111)
C7: at (1.173, 1.185, 0.700); force (0.145, -0.130, 0.026)
C8: at (2.225, 2.065, 1.293); force (-0.033, 0.028, -0.014)
S9: at (1.468, -0.482, 0.416); force (0.108, 0.018, 0.039)
H10: at (-2.078, -1.555, -2.060); force (0.088, 0.010, -0.021)
H11: at (-2.069, -3.244, -1.503); force (-0.063, -0.002, -0.025)
H12: at (-2.645, -1.941, -0.439); force (0.056, -0.014, 0.063)
H13: at (-1.852, 0.523, -0.559); force (-0.010, 0.014, 0.001)
H14: at (-0.477, 2.545, 0.414); force (-0.011, -0.027, -0.004)
H15: at (2.507, 1.729, 2.290); force (0.001, -0.017, 0.008)
H16: at (1.850, 3.083, 1.370); force (0.002, 0.001, -0.001)
H17: at (3.124, 2.078, 0.679); force (0.000, -0.009, -0.006)

**C=C(C)/C=C/c1cccc(C(C)=O)c1**

Energy above the relaxed shape: 5.374 eV

C1: at (2.830, 0.443, 3.884); force (7.847, -3.542, 5.078)
C2: at (1.879, 0.854, 3.226); force (-6.862, -0.227, -7.167)
C3: at (1.003, 1.996, 3.449); force (8.386, 5.288, -0.399)
C4: at (1.521, 0.085, 1.960); force (2.185, -1.403, 2.056)
C5: at (0.540, 0.422, 1.151); force (-0.345, 6.219, 6.033)
C6: at (0.284, -0.129, 0.037); force (-6.877, -6.853, -13.369)
C7: at (0.816, -1.392, -0.690); force (2.593, 4.517, 8.026)
C8: at (0.402, -1.976, -1.763); force (-1.058, -4.574, -5.161)
C9: at (-0.709, -1.516, -2.499); force (0.561, 3.101, 4.238)
C10: at (-1.419, -0.357, -1.919); force (0.012, -2.875, -4.022)
C11: at (-2.625, 0.174, -2.752); force (0.148, 0.681, 3.751)
C12: at (-3.120, -0.590, -4.003); force (3.290, 3.728, -0.897)
O13: at (-3.185, 1.125, -2.160); force (0.114, -1.617, -2.709)
C14: at (-1.074, 0.230, -0.749); force (4.477, 0.361, 2.555)
H15: at (3.441, -0.499, 3.653); force (-1.159, 1.516, -0.020)
H16: at (3.230, 0.949, 4.765); force (-0.367, 0.005, -0.079)
H17: at (0.070, 1.977, 3.631); force (-6.623, -1.214, 1.535)
H18: at (1.560, 2.584, 4.261); force (-1.244, -0.720, -0.407)
H19: at (1.090, 2.836, 2.651); force (0.015, -1.727, 0.574)
H20: at (2.065, -0.883, 1.668); force (-0.417, 1.657, 0.871)
H21: at (-0.110, 1.377, 1.338); force (1.303, -1.784, 0.044)
H22: at (1.624, -1.806, -0.048); force (-0.320, -0.134, -1.081)
H23: at (0.920, -3.027, -2.131); force (-1.218, 2.909, 1.012)
H24: at (-0.994, -2.000, -3.344); force (-0.926, -1.045, -2.285)
H25: at (-2.221, -0.504, -4.791); force (-1.970, -0.038, 1.507)
H26: at (-3.178, -1.615, -3.811); force (-0.917, -1.418, 0.319)
H27: at (-3.940, 0.041, -4.340); force (-0.351, -0.942, -0.279)
H28: at (-1.608, 1.111, -0.445); force (-0.275, 0.133, 0.276)